**Calculated isomers (gas phase, 298.15 K, ±0.9 kJ/mol)**

**C9H16N2O2**

isomer: relative enthalpy (kJ/mol)
NC(=O)C[C@H]1CC[C@H](C(N)=O)CC1: 0.0
NC(=O)C[C@H]1CC[C@@H](C(N)=O)CC1: 2.4

**C4H5BrO2S**

O=C(Br)/C=C/[C@@H](O)S: 0.0
O=C(Br)/C=C\[C@@H](O)S: 10.3